Computed acidities (gas phase, 298.15 K, ±2 kJ/mol)

COc1cccc(NC(=O)CN(C)C)c1:

{"ion_formed": "COc1cccc([N-]C(=O)CN(C)C)c1", "atom": "N", "deprotonation_enthalpy_kj_per_mol": 1463.2}
{"ion_formed": "COc1cccc(NC(=O)[CH-]N(C)C)c1", "atom": "C", "deprotonation_enthalpy_kj_per_mol": 1529.0}

COc1cccc(NC(=O)CN)c1:

{"ion_formed": "COc1cccc([N-]C(=O)CN)c1", "atom": "N", "deprotonation_enthalpy_kj_per_mol": 1449.4}
{"ion_formed": "COc1cccc(NC(=O)[CH-]N)c1", "atom": "C", "deprotonation_enthalpy_kj_per_mol": 1536.7}

COc1cccc(NC(=O)CO)c1:

{"ion_formed": "COc1cccc([N-]C(=O)CO)c1", "atom": "N", "deprotonation_enthalpy_kj_per_mol": 1417.4}
{"ion_formed": "COc1cccc(NC(=O)C[O-])c1", "atom": "O", "deprotonation_enthalpy_kj_per_mol": 1464.4}
{"ion_formed": "COc1cccc(NC(=O)[CH-]O)c1", "atom": "C", "deprotonation_enthalpy_kj_per_mol": 1523.3}

COc1cccc(NC(=O)COC(C)=O)c1:

{"ion_formed": "COc1cccc([N-]C(=O)COC(C)=O)c1", "atom": "N", "deprotonation_enthalpy_kj_per_mol": 1439.9}
{"ion_formed": "[CH2-]C(=O)OCC(=O)Nc1cccc(OC)c1", "atom": "C", "deprotonation_enthalpy_kj_per_mol": 1471.7}
{"ion_formed": "COc1cccc(NC(=O)[CH-]OC(C)=O)c1", "atom": "C", "deprotonation_enthalpy_kj_per_mol": 1510.4}